# Reaction enthalpies from bond strengths (computed, isolated molecules, 298.15 K, bond dissociation enthalpies in kJ/mol, from a machine-learned potential, ±2 kJ/mol)

CCC1CCC(O)CC1 + ClCl -> Cl + CCC1CCC(O)(Cl)CC1: ΔH -152.8 kJ/mol
  broken: H-C in CCC1CCC(O)CC1 394.1, Cl-Cl in ClCl 242.0
  formed: H-Cl in Cl 431.1, C-Cl in CCC1CCC(O)(Cl)CC1 357.8

C=CCCC(=O)C=C + CCl -> C=CCC + C=CC(=O)CCl: ΔH 10.4 kJ/mol
  broken: C-C in C=CCCC(=O)C=C 291.7, C-Cl in CCl 349.7
  formed: C-C in C=CCC 313.6, C-Cl in C=CC(=O)CCl 317.4